**Effects of one substituent (computed, isolated molecules, 298.15 K, machine-learned potential, ±0.5 kcal/mol)**

Bond dissociation enthalpy:

substituent	molecule	product	bond dissociation enthalpy (kcal/mol)
cyclopropyl	C=Cc1ccc(C2CC2)cc1	C=Cc1c[c]c(C2CC2)cc1 + [H]	112.1
methylthio	C=Cc1ccc(SC)cc1	C=Cc1c[c]c(SC)cc1 + [H]	112.2
phenyl	C=Cc1ccc(-c2ccccc2)cc1	C=Cc1c[c]c(-c2ccccc2)cc1 + [H]	112.4
isopropyl	C=Cc1ccc(C(C)C)cc1	C=Cc1c[c]c(C(C)C)cc1 + [H]	112.5
H	C=Cc1ccccc1 (styrene)	C=Cc1c[c]ccc1 + [H]	112.5
methoxy	C=Cc1ccc(OC)cc1	C=Cc1c[c]c(OC)cc1 + [H]	112.6
benzyl	C=Cc1ccc(Cc2ccccc2)cc1	C=Cc1c[c]c(Cc2ccccc2)cc1 + [H]	112.7
mercapto	C=Cc1ccc(S)cc1	C=Cc1c[c]c(S)cc1 + [H]	112.9
carboxy	C=Cc1ccc(C(=O)O)cc1	C=Cc1c[c]c(C(=O)O)cc1 + [H]	113.8
ethynyl	C#Cc1ccc(C=C)cc1	C#Cc1[c]cc(C=C)cc1 + [H]	113.9
trifluoromethyl	C=Cc1ccc(C(F)(F)F)cc1	C=Cc1c[c]c(C(F)(F)F)cc1 + [H]	114.2
cyano	C=Cc1ccc(C#N)cc1	C=Cc1c[c]c(C#N)cc1 + [H]	114.5

substituent	molecule	product	bond dissociation enthalpy (kcal/mol)
amino	Nc1ccc(Cl)s1	Nc1c[c]c(Cl)s1 + [H]	116.6
hydroxy	Oc1ccc(Cl)s1	Oc1c[c]c(Cl)s1 + [H]	116.8
tert-butyl	CC(C)(C)c1ccc(Cl)s1	CC(C)(C)c1c[c]c(Cl)s1 + [H]	116.8
ethyl	CCc1ccc(Cl)s1	CCc1c[c]c(Cl)s1 + [H]	116.9
methyl	Cc1ccc(Cl)s1	Cc1c[c]c(Cl)s1 + [H]	116.9
bromo	Clc1ccc(Br)s1	Clc1[c]cc(Br)s1 + [H]	117.0
acetamido	CC(=O)Nc1ccc(Cl)s1	CC(=O)Nc1c[c]c(Cl)s1 + [H]	117.0
H	Clc1cccs1 (2-chlorothiophene)	Clc1[c]ccs1 + [H]	117.1
ethynyl	C#Cc1ccc(Cl)s1	C#Cc1c[c]c(Cl)s1 + [H]	117.4
formyl	O=Cc1ccc(Cl)s1	O=Cc1c[c]c(Cl)s1 + [H]	117.4

Deprotonation enthalpy:

substituent	molecule	product	deprotonation enthalpy (kcal/mol)
nitro	NC(CC=O)C[N+](=O)[O-]	NC([CH-][N+](=O)[O-])CC=O	347.4
formyl	NC(CC=O)CC=O	NC([CH-]C=O)CC=O	352.5
acetyl	CC(=O)CC(N)CC=O	CC(=O)[CH-]C(N)CC=O	356.9
carboxy	NC(CC=O)CC(=O)O	NC([CH-]C(=O)O)CC=O	358.4
methylsulfonyl	CS(=O)(=O)CC(N)CC=O	CS(=O)(=O)[CH-]C(N)CC=O	359.7
methoxycarbonyl	COC(=O)CC(N)CC=O	COC(=O)[CH-]C(N)CC=O	360.6
cyano	N#CCC(N)CC=O	N#C[CH-]C(N)CC=O	364.4
carbamoyl	NC(=O)CC(N)CC=O	NC(=O)[CH-]C(N)CC=O	365.2